Conformers, computed (gas phase, atoms numbered as in the SMILES, hydrogens last, ±0.4 kJ/mol):

CCOCOc1nnc[nH]1

conformer,shape,relative energy (kJ/mol)
1,C1-C2-O3-C4 175°; C2-O3-C4-O5 74°; O3-C4-O5-C6 -178°; C4-O5-C6-N7 2°,0.0
2,C1-C2-O3-C4 177°; C2-O3-C4-O5 70°; O3-C4-O5-C6 81°; C4-O5-C6-N7 12°,0.8
3,C1-C2-O3-C4 -179°; C2-O3-C4-O5 70°; O3-C4-O5-C6 70°; C4-O5-C6-N7 149°; hydrogen bond N10-H···O3 2.19 Å,3.8
4,C1-C2-O3-C4 -81°; C2-O3-C4-O5 -77°; O3-C4-O5-C6 178°; C4-O5-C6-N7 0°,4.3

CCOCOc1nnon1

conformer,shape,relative energy (kJ/mol)
1,C1-C2-O3-C4 -180°; C2-O3-C4-O5 -71°; O3-C4-O5-C6 -74°; C4-O5-C6-N7 174°,0.0
2,C1-C2-O3-C4 -174°; C2-O3-C4-O5 -72°; O3-C4-O5-C6 -179°; C4-O5-C6-N7 180°,1.8
3,C1-C2-O3-C4 -95°; C2-O3-C4-O5 71°; O3-C4-O5-C6 72°; C4-O5-C6-N7 -174°,4.0
4,C1-C2-O3-C4 84°; C2-O3-C4-O5 73°; O3-C4-O5-C6 73°; C4-O5-C6-N7 -174°,4.4
5,C1-C2-O3-C4 80°; C2-O3-C4-O5 74°; O3-C4-O5-C6 -179°; C4-O5-C6-N7 177°,6.5